Computed enthalpies of isomers (gas phase, 298.15 K)

C20H39N (±1.3 kJ/mol):

isomer: enthalpy above the lowest of these (kJ/mol)
CC[C@]1(C)C[C@@H](C(C)(C)C)C[C@H]2NC[C@H](C(C)(C)C)C[C@@H]21: 0
CC[C@]1(C)C[C@H](C(C)(C)C)C[C@@H]2NC[C@H](C(C)(C)C)C[C@H]21: 14
CC[C@]1(C)C[C@H](C(C)(C)C)C[C@H]2NC[C@H](C(C)(C)C)C[C@@H]21: 20
CC[C@]1(C)C[C@H](C(C)(C)C)C[C@@H]2NC[C@@H](C(C)(C)C)C[C@@H]21: 32

C4H9NO2S (±0.8 kJ/mol):

C[S@](=O)[C@H](O)/C=C\N: 0
C[S@](=O)[C@@H](O)/C=C\N: 3
C[S@](=O)[C@H](O)/C=C/N: 7
C[S@](=O)[C@@H](O)/C=C/N: 11

C10H9NO (±2 kJ/mol):

CC(=O)Cc1ccc(C#N)cc1: 0
N#CCC(=O)Cc1ccccc1: 15
C=C[C@H](N=C=O)c1ccccc1: 46
NC(=O)C#CCc1ccccc1: 103
C=C(C=O)/C=C/c1ccncc1: 113
C=CCC(=C=O)c1ccncc1: 139
C#CCC(=O)c1ccc(N)cc1: 140
C=C[C@H](OC#N)c1ccccc1: 148
C=C(/C=C/c1ccco1)CC#N: 150
C=C(/C=C/CC#N)c1ccco1: 166
C#CC(=N)COc1ccccc1: 239
C(#Cc1ccncc1)C[C@H]1CO1: 278

C8H13N (±0.8 kJ/mol):

C#CC/C=N/CC(C)C: 0
C#CC/C=N\CC(C)C: 13

C15H24F2N2O2S (±1.3 kJ/mol):

O=C(N[C@H]1CC[C@H](O)S1)[C@@]12CCC[C@H](C(F)F)[C@H]1CCNC2: 0
O=C(N[C@H]1CC[C@H](O)S1)[C@]12CCC[C@@H](C(F)F)[C@@H]1CCNC2: 10
O=C(N[C@H]1CC[C@H](O)S1)[C@@]12CCC[C@H](C(F)F)[C@@H]1CCNC2: 24
O=C(N[C@H]1CC[C@H](O)S1)[C@@]12CCC[C@@H](C(F)F)[C@@H]1CCNC2: 25

C12H20Si (±1 kJ/mol):

C=C(C)/C=C/C=C/C=C/[Si](C)(C)C: 0
C=C(C)/C=C/C=C\C=C\[Si](C)(C)C: 6
C=C(C)/C=C/C=C/C=C\[Si](C)(C)C: 7
C=C(C)/C=C/C=C\C=C/[Si](C)(C)C: 14

C9H12N2O2 (±1 kJ/mol):

C=C[C@H](NC(C)=O)O/C=C\CC#N: 0
C=C[C@H](NC(C)=O)O/C=C/CC#N: 10

C13H22N2O3 (±1.2 kJ/mol):

O=C(O[C@H]1CCCCNC1)[C@H]1C[C@H]2C[C@H]2OCN1: 0
O=C(O[C@H]1CCCCNC1)[C@@H]1C[C@H]2C[C@H]2OCN1: 19
O=C(O[C@H]1CCCCNC1)[C@H]1C[C@@H]2C[C@H]2OCN1: 61
O=C(O[C@H]1CCCCNC1)[C@H]1C[C@H]2C[C@@H]2OCN1: 65